Computed tautomers (isolated molecules, 298.15 K, ±1.4 to 3 kJ/mol)

tautomer A: tautomer B; ΔH (A to B) (kJ/mol); ΔG (A to B) (kJ/mol)
CC(=O)CCN=Cc1cccs1: CC(O)=CCN=Cc1cccs1; 34; 37
CC(=O)CCN=Cc1cccs1: C=C(O)CCN=Cc1cccs1; 43; 47
CCc1ccccn1 (2-ethylpyridine): CC=C1C=CC=CN1; 89; 87
CC(=O)c1cncc(S)c1: C=C(O)c1cncc(S)c1; 49; 51
CC(=O)c1cncc(S)c1: C=C(O)C1=CN=CC(=S)C1; 161; 163
CC(=O)c1cncc(S)c1: CC(=O)C1=CN=CC(=S)C1; 108; 108
CCOCC(C)c1nn(C(F)(F)F)c(NO)c1CO: CCOCC(C)C1=NN(C(F)(F)F)C(N=O)C1CO; 86; 87
CCOCC(C)c1nn(C(F)(F)F)c(NO)c1CO: CCOCC(C)c1[nH]n(C(F)(F)F)c(=NO)c1CO; 33; 33
CCOCC(C)c1nn(C(F)(F)F)c(NO)c1CO: CCOCC(C)C1=NN(C(F)(F)F)C(=NO)C1CO; 22; 20
CC(=O)OC(CBr)c1ccccc1: C=C(O)OC(CBr)c1ccccc1; 108; 111
CC(=O)N=CCC(=O)O: C=C(O)N=CCC(=O)O; 59; 65
CC(=O)N=CCC(=O)O: C=C(O)NC=CC(=O)O; 34; 40
CC(=O)N=CCC(=O)O: C=C(O)N=CC=C(O)O; 83; 92
CC(=O)NC1CC(OC(C)=O)CCC1S: C=C(O)NC1CC(OC(=C)O)CCC1S; 218; 227
CC(=O)NC1CC(OC(C)=O)CCC1S: CC(=O)OC1CCC(S)C(N=C(C)O)C1; 52; 53
CC(=O)NC1CC(OC(C)=O)CCC1S: C=C(O)NC1CC(OC(C)=O)CCC1S; 106; 110
CC(=O)NC1CC(OC(C)=O)CCC1S: C=C(O)OC1CCC(S)C(N=C(C)O)C1; 175; 183
CC(C=O)CCBr: CC(=CO)CCBr; 31; 32